Bond strengths (computed, gas phase, 298.15 K, some bonds left out, machine-learned potential, ±0.5 kcal/mol)

**[N-]=[N+]=CCC(O)CF**

| bond | radicals formed | bond dissociation enthalpy (kcal/mol) |
| --- | --- | --- |
| C-F | [CH2]C(O)CC=[N+]=[N-] + [F] | 113.5 |
| O-H | [N-]=[N+]=CCC([O])CF + [H] | 107.6 |
| C-H | [N-]=[N+]=CCC(O)[CH]F + [H] | 101.1 |
| C-O | [N-]=[N+]=CC[CH]CF + [OH] | 97.1 |
| C-H | [N-]=[N+]=[C]CC(O)CF + [H] | 96.4 |
| C-H | [N-]=[N+]=CC[C](O)CF + [H] | 94.8 |
| C-C | [N-]=[N+]=CC[CH]O + [CH2]F | 88.6 |
| C-C | [CH]=[N+]=[N-] + [CH2]C(O)CF | 86.6 |
| C-H | [N-]=[N+]=C[CH]C(O)CF + [H] | 83.4 |
| C-C | [CH2]C=[N+]=[N-] + O[CH]CF | 68.6 |

**FCCc1ccco1**

| bond | radicals formed | bond dissociation enthalpy (kcal/mol) |
| --- | --- | --- |
| C-H | FCCc1[c]cco1 + [H] | 120.0 |
| C-H | FCCc1c[c]co1 + [H] | 120.0 |
| C-H | FCCc1cc[c]o1 + [H] | 119.9 |
| C-F | [F] + [CH2]Cc1ccco1 | 113.4 |
| C-C | [CH2]CF + [c]1ccco1 | 112.6 |
| C-H | F[CH]Cc1ccco1 + [H] | 100.4 |
| C-H | FC[CH]c1ccco1 + [H] | 85.9 |
| C-C | [CH2]F + [CH2]c1ccco1 | 76.6 |

**NCCCO[N+](=O)[O-]**

| bond | radicals formed | bond dissociation enthalpy (kcal/mol) |
| --- | --- | --- |
| C-H | NC[CH]CO[N+](=O)[O-] + [H] | 100.1 |
| N-H | [NH]CCCO[N+](=O)[O-] + [H] | 99.5 |
| C-H | N[CH]CCO[N+](=O)[O-] + [H] | 92.1 |
| C-C | [CH2]CN + [CH2]O[N+](=O)[O-] | 91.3 |
| C-N | [NH2] + [CH2]CCO[N+](=O)[O-] | 86.5 |
| C-O | [CH2]CCN + [O][N+](=O)[O-] | 84.2 |
| C-C | [CH2]N + [CH2]CO[N+](=O)[O-] | 83.8 |
| N-O | NCCC[O] + O=[N+][O-] | 41.5 |

**OCC1CCCCN1**

| bond | radicals formed | bond dissociation enthalpy (kcal/mol) |
| --- | --- | --- |
| O-H | [O]CC1CCCCN1 + [H] | 105.4 |
| C-H | OCC1[CH]CCCN1 + [H] | 100.2 |
| C-H | OCC1CC[CH]CN1 + [H] | 99.5 |
| C-H | OCC1C[CH]CCN1 + [H] | 98.8 |
| C-O | [OH] + [CH2]C1CCCCN1 | 96.0 |
| N-H | OCC1CCCC[N]1 + [H] | 94.6 |
| C-H | O[CH]C1CCCCN1 + [H] | 93.9 |
| C-H | OCC1CCC[CH]N1 + [H] | 92.4 |
| C-H | OC[C]1CCCCN1 + [H] | 90.7 |
| C-C | [CH2]O + [CH]1CCCCN1 | 81.7 |